Relaxed molecules, calculated positions (Å). Atoms in the order of the SMILES, hydrogens last

17
C7H8ClN
C -1.388 -0.739 -2.462
C -0.362 -1.009 -1.656
C -0.498 -1.257 -0.182
C 0.188 -0.202 0.624
C 1.035 -0.280 1.702
C 1.373 1.047 2.098
C 0.716 1.881 1.236
Cl 0.697 3.586 1.137
N -0.002 1.131 0.349
H -1.242 -0.551 -3.515
H -2.403 -0.714 -2.086
H 0.646 -1.027 -2.055
H -1.559 -1.306 0.076
H -0.055 -2.217 0.084
H 1.372 -1.192 2.164
H 2.014 1.355 2.904
H -0.532 1.496 -0.421

Bonds of each atom but hydrogen, with their lengths:
C1: C2 1.332, H10 1.080, H11 1.083
C2: C1 1.332, C3 1.501, H12 1.084
C3: C2 1.501, C4 1.494, H13 1.093, H14 1.090
C4: C3 1.494, C5 1.373, N9 1.374
C5: C4 1.373, C6 1.425, H15 1.076
C6: C5 1.425, C7 1.368, H16 1.075
C7: C6 1.368, Cl8 1.708, N9 1.366
Cl8: C7 1.708
N9: C4 1.374, C7 1.366, H17 1.004

Double bond: C1=C2
Aromatic bonds: C4:C5, C4:N9, C5:C6, C6:C7, C7:N9

SMILES: C=CCc1ccc(Cl)[nH]1

---

23
C6H10BNO5
C -2.013 0.237 2.734
C -0.917 -0.358 2.275
C 0.116 0.377 1.494
O 0.431 -0.336 0.359
C 1.272 0.396 -0.558
C 1.606 -0.486 -1.725
C 0.734 -0.832 -2.682
B -0.777 -0.418 -2.751
O -1.342 -0.297 -3.984
O -1.546 -0.187 -1.651
N 1.366 0.523 2.388
O 1.389 1.511 3.100
O 2.206 -0.355 2.341
H -2.752 -0.313 3.297
H -2.196 1.289 2.560
H -0.715 -1.409 2.437
H -0.165 1.412 1.293
H 2.181 0.699 -0.038
H 0.729 1.290 -0.876
H 2.628 -0.839 -1.770
H 1.116 -1.452 -3.486
H -2.270 -0.065 -3.925
H -1.078 -0.390 -0.833

Bonds of each atom but hydrogen, with their lengths:
C1: C2 1.329, H14 1.080, H15 1.082
C2: C1 1.329, C3 1.489, H16 1.082
C3: C2 1.489, O4 1.377, N11 1.544, H17 1.091
O4: C3 1.377, C5 1.444
C5: O4 1.444, C6 1.500, H18 1.090, H19 1.093
C6: C5 1.500, C7 1.340, H20 1.082
C7: C6 1.340, B8 1.568, H21 1.085
B8: C7 1.568, O9 1.362, O10 1.362
O9: B8 1.362, H22 0.958
O10: B8 1.362, H23 0.964
N11: C3 1.544, O12 1.218, O13 1.216
O12: N11 1.218
O13: N11 1.216

Double bonds: C1=C2, C6=C7, N11=O12

C3 [C@H]: H17, O4, N11 anticlockwise seen from C2
C6=C7 Z: C5 and B8 on the same side

SMILES: C=C[C@H](OC/C=C\B(O)O)[N+](=O)[O-]